Bonds broken and formed (calculated, gas phase, 298.15 K, bond dissociation enthalpies in kcal/mol, ±0.4 kcal/mol)

N#CC=CO + CCl (chloromethane) → CC(O)=CC#N + Cl (hydrogen chloride)
Broken: C-H in N#CC=CO 113.3, C-Cl in CCl (chloromethane) 83.6
Formed: C-C in CC(O)=CC#N 108.2, H-Cl in Cl (hydrogen chloride) 103.0
ΔH = 196.9 - 211.2 = -14.3 kcal/mol

NC(=O)C=CO + C (methane) → CC(=CO)C(N)=O + [H][H] (hydrogen)
Broken: C-H in NC(=O)C=CO 115.7, C-H in C (methane) 104.7
Formed: C-C in CC(=CO)C(N)=O 105.2, H-H in [H][H] (hydrogen) 104.1
ΔH = 220.4 - 209.3 = 11.1 kcal/mol

OC=CB(O)O + CCl (chloromethane) → CC(=CO)B(O)O + Cl (hydrogen chloride)
Broken: C-H in OC=CB(O)O 111.9, C-Cl in CCl (chloromethane) 83.6
Formed: C-C in CC(=CO)B(O)O 100.2, H-Cl in Cl (hydrogen chloride) 103.0
ΔH = 195.5 - 203.2 = -7.7 kcal/mol